Enthalpies of isomers, computed (gas phase, 298.15 K)

**C3H3ClO2 (±0.16 kcal/mol)**

isomer: relative enthalpy (kcal/mol)
O=C[C@H]1O[C@@H]1Cl: 0.0
O=C[C@H]1O[C@H]1Cl: 0.1

**C17H21NO (±0.8 kcal/mol)**

CCc1ccccc1OCc1cccc(CCN)c1: 0.0
CO[C@H]1CC[C@@H](N(C)c2ccc3ccccc3c2)C1: 7.6